**Computed isomers (isolated molecules, 298.15 K, ±0.01 eV)**

C8H12N2O3

isomer                            enthalpy above the lowest of these (eV)
C#C[C@@]1(C(=O)OC)C[C@H](NO)CN1   0.000
C#C[C@@]1(C(=O)OC)C[C@@H](NO)CN1  0.007

C5H10ClNO

isomer               enthalpy above the lowest of these (eV)
N=C(CCl)CCCO         1.076
COCCC(=N)CCl         1.534
CC(=O)N[C@@H](C)CCl  0.000

C8H15F2NOS

isomer                                   enthalpy above the lowest of these (eV)
CO[C@@H]1C[C@@H](N)SC[C@@H](F)C[C@H]1F   0.000
CO[C@@H]1C[C@@H](N)SC[C@H](F)C[C@@H]1F   0.169
CO[C@@H]1C[C@@H](N)SC[C@H](F)C[C@H]1F    0.089
CO[C@@H]1C[C@@H](N)SC[C@@H](F)C[C@@H]1F  0.086